Conformers, calculated (gas phase, atoms numbered as in the SMILES, hydrogens last, ±0.1 kcal/mol)

**CC(=O)CN(C)[C@@]1(C#N)C[C@@H](B(O)O)CC[C@]1(N)F**

conformer: shape | relative energy (kcal/mol)
1: C1-C2-C4-N5 158°; C2-C4-N5-C6 144°; C4-N5-C7-C8 -91°; C10-C11-B12-O13 -20°; C11-B12-O13-H31 -178°; N5 on C7 equatorial; C8 on C7 axial; B12 on C11 equatorial; N18 on C17 axial; F19 on C17 equatorial | 0.00
2: C1-C2-C4-N5 128°; C2-C4-N5-C6 63°; C4-N5-C7-C8 56°; C10-C11-B12-O13 -169°; C11-B12-O13-H31 3°; N5 on C7 equatorial; C8 on C7 axial; B12 on C11 equatorial; N18 on C17 axial; F19 on C17 equatorial | 1.99
3: C1-C2-C4-N5 -39°; C2-C4-N5-C6 -76°; C4-N5-C7-C8 -163°; C10-C11-B12-O13 25°; C11-B12-O13-H31 178°; N5 on C7 equatorial; C8 on C7 axial; B12 on C11 equatorial; N18 on C17 axial; F19 on C17 equatorial | 2.93
4: C1-C2-C4-N5 36°; C2-C4-N5-C6 62°; C4-N5-C7-C8 -54°; C10-C11-B12-O13 129°; C11-B12-O13-H31 174°; N5 on C7 axial; C8 on C7 equatorial; B12 on C11 axial; N18 on C17 equatorial; F19 on C17 axial | 3.82

**CC(=O)CN(C)[C@@]1(C#N)C[C@H](B(O)O)CC[C@]1(N)F**

1: C1-C2-C4-N5 -44°; C2-C4-N5-C6 -75°; C4-N5-C7-C8 41°; C10-C11-B12-O13 -140°; C11-B12-O13-H31 6°; N5 on C7 equatorial; C8 on C7 axial; B12 on C11 axial; N18 on C17 axial; F19 on C17 equatorial | 0.00
2: C1-C2-C4-N5 44°; C2-C4-N5-C6 69°; C4-N5-C7-C8 -84°; C10-C11-B12-O13 -141°; C11-B12-O13-H31 6°; N5 on C7 equatorial; C8 on C7 axial; B12 on C11 axial; N18 on C17 axial; F19 on C17 equatorial | 1.05
3: C1-C2-C4-N5 164°; C2-C4-N5-C6 140°; C4-N5-C7-C8 -74°; C10-C11-B12-O13 -135°; C11-B12-O13-H31 179°; N5 on C7 equatorial; C8 on C7 axial; B12 on C11 axial; N18 on C17 axial; F19 on C17 equatorial | 1.94
4: C1-C2-C4-N5 44°; C2-C4-N5-C6 71°; C4-N5-C7-C8 62°; C10-C11-B12-O13 -135°; C11-B12-O13-H31 180°; N5 on C7 equatorial; C8 on C7 axial; B12 on C11 axial; N18 on C17 axial; F19 on C17 equatorial | 4.12
5: C1-C2-C4-N5 40°; C2-C4-N5-C6 -133°; C4-N5-C7-C8 -156°; C10-C11-B12-O13 48°; C11-B12-O13-H31 -176°; N5 on C7 equatorial; C8 on C7 axial; B12 on C11 axial; N18 on C17 axial; F19 on C17 equatorial | 9.41

**O=CN1C[C@@H]1c1ccc(F)cc1**

1: O1-C2-N3-C4 39°; C4-C5-C6-C7 -54° | 0.00
2: O1-C2-N3-C4 -40°; C4-C5-C6-C7 -22° | 1.46
3: O1-C2-N3-C4 131°; C4-C5-C6-C7 31° | 3.55

**COC(=O)[C@@H](O)CC(=O)CCC(=O)O**

1: C1-O2-C3-O4 -6°; O2-C3-C5-O6 -173°; C3-C5-O6-H19 -7°; C3-C5-C7-C8 -54°; C5-C7-C8-O9 31°; hydrogen bond O6-H···O4 2.04 Å | 0.00
2: C1-O2-C3-O4 2°; O2-C3-C5-O6 17°; C3-C5-O6-H19 56°; C3-C5-C7-C8 -60°; C5-C7-C8-O9 -10°; hydrogen bond O6-H···O9 2.19 Å | 0.45
3: C1-O2-C3-O4 -6°; O2-C3-C5-O6 -177°; C3-C5-O6-H19 -6°; C3-C5-C7-C8 -58°; C5-C7-C8-O9 48°; hydrogen bond O6-H···O4 2.03 Å | 0.69
4: C1-O2-C3-O4 -4°; O2-C3-C5-O6 -178°; C3-C5-O6-H19 -8°; C3-C5-C7-C8 -62°; C5-C7-C8-O9 64°; hydrogen bond O6-H···O4 2.03 Å; hydrogen bond O14-H···O9 1.84 Å | 0.79